## Proton affinities of CC(CC1CC1)C(=O)O (calculated, gas phase, 298.15 K, ±2 kJ/mol)

ion formed: atom, proton affinity (kJ/mol)
- CC(CC1CC1)C(O)=[OH+]: O, 823